**Conformers, computed (gas phase, atoms numbered as in the SMILES, hydrogens last, ±0.4 kJ/mol)**

**CC(=O)[C@@]1(C)S[C@@H]2[C@@H](CNC[C@@H]2Oc2nc[nH]n2)C[C@@H]1S**

conformer	shape	relative energy (kJ/mol)
1	C1-C2-C4-C5 -41°; C11-C12-O13-C14 166°; C12-O13-C14-N15 -5°; C19-C20-S21-H41 -36°; C2 on C4 equatorial; C5 on C4 axial; C12 on C7 equatorial; C9 on C8 axial; S21 on C20 equatorial; S6 on C7 axial; C19 on C8 equatorial; O13 on C12 equatorial	0.00
2	C1-C2-C4-C5 172°; C11-C12-O13-C14 166°; C12-O13-C14-N15 180°; C19-C20-S21-H41 70°; C2 on C4 equatorial; C5 on C4 axial; C12 on C7 equatorial; C9 on C8 axial; S21 on C20 equatorial; S6 on C7 axial; C19 on C8 equatorial; O13 on C12 equatorial	0.37
3	C1-C2-C4-C5 177°; C11-C12-O13-C14 165°; C12-O13-C14-N15 179°; C19-C20-S21-H41 -175°; C2 on C4 equatorial; C5 on C4 axial; C12 on C7 equatorial; C9 on C8 axial; S21 on C20 equatorial; S6 on C7 axial; C19 on C8 equatorial; O13 on C12 equatorial	1.55
4	C1-C2-C4-C5 171°; C11-C12-O13-C14 79°; C12-O13-C14-N15 6°; C19-C20-S21-H41 -57°; C2 on C4 equatorial; C5 on C4 axial; C12 on C7 equatorial; C9 on C8 axial; S21 on C20 equatorial; S6 on C7 axial; C19 on C8 equatorial; O13 on C12 equatorial	4.58
5	C1-C2-C4-C5 -166°; C11-C12-O13-C14 80°; C12-O13-C14-N15 1°; C19-C20-S21-H41 -174°; C2 on C4 equatorial; C5 on C4 axial; C12 on C7 equatorial; C9 on C8 axial; S21 on C20 equatorial; S6 on C7 axial; C19 on C8 equatorial; O13 on C12 equatorial	7.46

**CC(=O)[C@@]1(C)S[C@@H]2[C@H](CNC[C@@H]2Oc2nc[nH]n2)C[C@H]1S**

conformer	shape	relative energy (kJ/mol)
1	C1-C2-C4-C5 68°; C11-C12-O13-C14 79°; C12-O13-C14-N15 1°; C19-C20-S21-H41 82°; C2 on C4 equatorial; C5 on C4 axial; C12 on C7 equatorial; C9 on C8 equatorial; S21 on C20 axial; S6 on C7 equatorial; C19 on C8 equatorial; O13 on C12 axial	0.00
2	C1-C2-C4-C5 -72°; C11-C12-O13-C14 85°; C12-O13-C14-N15 -6°; C19-C20-S21-H41 62°	1.02
3	C1-C2-C4-C5 -113°; C11-C12-O13-C14 78°; C12-O13-C14-N15 1°; C19-C20-S21-H41 -134°; C2 on C4 equatorial; C5 on C4 axial; C12 on C7 equatorial; C9 on C8 equatorial; S21 on C20 axial; S6 on C7 equatorial; C19 on C8 equatorial; O13 on C12 axial	2.13
4	C1-C2-C4-C5 70°; C11-C12-O13-C14 145°; C12-O13-C14-N15 162°; C19-C20-S21-H41 80°; C2 on C4 equatorial; C5 on C4 axial; C12 on C7 equatorial; C9 on C8 equatorial; S21 on C20 axial; S6 on C7 equatorial; C19 on C8 equatorial; O13 on C12 axial	2.44
5	C1-C2-C4-C5 72°; C11-C12-O13-C14 78°; C12-O13-C14-N15 4°; C19-C20-S21-H41 -88°; C2 on C4 equatorial; C5 on C4 axial; C12 on C7 equatorial; C9 on C8 equatorial; S21 on C20 axial; S6 on C7 equatorial; C19 on C8 equatorial; O13 on C12 axial	11.09

**CC(=O)[C@@]1(C)S[C@@H]2[C@H](CNC[C@H]2Oc2nc[nH]n2)C[C@@H]1S**

conformer	shape	relative energy (kJ/mol)
1	C1-C2-C4-C5 -40°; C11-C12-O13-C14 -82°; C12-O13-C14-N15 179°; C19-C20-S21-H41 -38°; C2 on C4 equatorial; C5 on C4 axial; C12 on C7 equatorial; C9 on C8 equatorial; S21 on C20 equatorial; S6 on C7 equatorial; C19 on C8 equatorial; O13 on C12 equatorial	0.00
2	C1-C2-C4-C5 171°; C11-C12-O13-C14 -83°; C12-O13-C14-N15 180°; C19-C20-S21-H41 73°; C2 on C4 equatorial; C5 on C4 axial; C12 on C7 equatorial; C9 on C8 equatorial; S21 on C20 equatorial; S6 on C7 equatorial; C19 on C8 equatorial; O13 on C12 equatorial	3.00
3	C1-C2-C4-C5 -164°; C11-C12-O13-C14 -83°; C12-O13-C14-N15 0°; C19-C20-S21-H41 -173°; C2 on C4 equatorial; C5 on C4 axial; C12 on C7 equatorial; C9 on C8 equatorial; S21 on C20 equatorial; S6 on C7 equatorial; C19 on C8 equatorial; O13 on C12 equatorial	3.67
4	C1-C2-C4-C5 171°; C11-C12-O13-C14 71°; C12-O13-C14-N15 177°; C19-C20-S21-H41 -56°; C2 on C4 equatorial; C5 on C4 axial; C12 on C7 equatorial; C9 on C8 equatorial; S21 on C20 equatorial; S6 on C7 equatorial; C19 on C8 equatorial; O13 on C12 equatorial	6.64

**CC(=O)[C@@]1(C)S[C@@H]2[C@H](CNC[C@H]2Oc2nc[nH]n2)C[C@H]1S**

conformer	shape	relative energy (kJ/mol)
1	C1-C2-C4-C5 -100°; C11-C12-O13-C14 -82°; C12-O13-C14-N15 -179°; C19-C20-S21-H41 -146°; C2 on C4 equatorial; C5 on C4 axial; C12 on C7 equatorial; C9 on C8 equatorial; S21 on C20 axial; S6 on C7 equatorial; C19 on C8 equatorial; O13 on C12 equatorial	0.00
2	C1-C2-C4-C5 63°; C11-C12-O13-C14 -83°; C12-O13-C14-N15 2°; C19-C20-S21-H41 85°; C2 on C4 equatorial; C5 on C4 axial; C12 on C7 equatorial; C9 on C8 equatorial; S21 on C20 axial; S6 on C7 equatorial; C19 on C8 equatorial; O13 on C12 equatorial	1.62
3	C1-C2-C4-C5 62°; C11-C12-O13-C14 71°; C12-O13-C14-N15 176°; C19-C20-S21-H41 84°; C2 on C4 equatorial; C5 on C4 axial; C12 on C7 equatorial; C9 on C8 equatorial; S21 on C20 axial; S6 on C7 equatorial; C19 on C8 equatorial; O13 on C12 equatorial	9.28
4	C1-C2-C4-C5 -48°; C11-C12-O13-C14 68°; C12-O13-C14-N15 176°; C19-C20-S21-H41 59°	12.36

**C=C[C@@H](CC=O)C(=O)O**

conformer	shape	relative energy (kJ/mol)
1	C1-C2-C3-C4 121°; C2-C3-C4-C5 -177°; C3-C4-C5-O6 1°; C2-C3-C7-O8 -88°; C3-C7-O9-H17 -178°	0.00
2	C1-C2-C3-C4 -7°; C2-C3-C4-C5 -173°; C3-C4-C5-O6 5°; C2-C3-C7-O8 -105°; C3-C7-O9-H17 -178°	1.00
3	C1-C2-C3-C4 108°; C2-C3-C4-C5 66°; C3-C4-C5-O6 2°; C2-C3-C7-O8 -159°; C3-C7-O9-H17 179°	4.72
4	C1-C2-C3-C4 102°; C2-C3-C4-C5 -77°; C3-C4-C5-O6 -14°; C2-C3-C7-O8 -21°; C3-C7-O9-H17 178°	6.83
5	C1-C2-C3-C4 123°; C2-C3-C4-C5 -177°; C3-C4-C5-O6 123°; C2-C3-C7-O8 -86°; C3-C7-O9-H17 -177°	9.72

**CC(=O)[C@@H]1SC[C@@H]2CNC[C@H]2[C@H]1/C=C/Cc1ccsn1**

conformer	shape	relative energy (kJ/mol)
1	C1-C2-C4-S5 -75°; C11-C12-C13-C14 -101°; C13-C14-C15-C16 -109°; C14-C15-C16-C17 51°; C2 on C4 axial; C8 on C7 equatorial; C10 on C11 equatorial; C13 on C12 axial	0.00
2	C1-C2-C4-S5 -78°; C11-C12-C13-C14 -121°; C13-C14-C15-C16 116°; C14-C15-C16-C17 -73°; C2 on C4 axial; C8 on C7 equatorial; C10 on C11 equatorial; C13 on C12 axial	3.47
3	C1-C2-C4-S5 -77°; C11-C12-C13-C14 -115°; C13-C14-C15-C16 8°; C14-C15-C16-C17 77°; C2 on C4 axial; C8 on C7 equatorial; C10 on C11 equatorial; C13 on C12 axial	4.59
4	C1-C2-C4-S5 -51°; C11-C12-C13-C14 -109°; C13-C14-C15-C16 -113°; C14-C15-C16-C17 -84°; C2 on C4 axial; C8 on C7 equatorial; C10 on C11 equatorial; C13 on C12 axial	4.74
5	C1-C2-C4-S5 -76°; C11-C12-C13-C14 112°; C13-C14-C15-C16 11°; C14-C15-C16-C17 73°; C2 on C4 axial; C8 on C7 equatorial; C10 on C11 equatorial; C13 on C12 axial	9.22